Proton affinities, calculated (isolated molecules, 298.15 K, from a machine-learned potential, ±3 kJ/mol)

CC(=O)NCNC(=O)c1cccc(C#N)c1:

ion formed: atom; proton affinity (kJ/mol)
CC(=[OH+])NCNC(=O)c1cccc(C#N)c1: O; 921
CC(=O)NCNC(=[OH+])c1cccc(C#N)c1: O; 921
CC(=O)NCNC(=O)c1cccc(C#[NH+])c1: N; 816

CC(=O)NCNC(=O)c1cccc(C(=O)O)c1:

CC(=O)NCNC(=[OH+])c1cccc(C(=O)O)c1: O; 938
CC(=[OH+])NCNC(=O)c1cccc(C(=O)O)c1: O; 933
CC(=O)NCNC(=O)c1cccc(C(O)=[OH+])c1: O; 861

CC(=O)NCNC(=O)c1cccc(C(C)(C)C)c1:

CC(=O)NCNC(=[OH+])c1cccc(C(C)(C)C)c1: O; 922

CC(=O)NCNC(=O)c1cccc(C(C)C)c1:

CC(=O)NCNC(=[OH+])c1cccc(C(C)C)c1: O; 956
CC(=[OH+])NCNC(=O)c1cccc(C(C)C)c1: O; 951

CC(=O)NCNC(=O)c1cccc(C(N)=O)c1:

CC(=[OH+])NCNC(=O)c1cccc(C(N)=O)c1: O; 949
CC(=O)NCNC(=O)c1cccc(C(N)=[OH+])c1: O; 930
CC(=O)NCNC(=[OH+])c1cccc(C(N)=O)c1: O; 909

CC(=O)NCNC(=O)c1cccc(C)c1:

CC(=[OH+])NCNC(=O)c1cccc(C)c1: O; 953
CC(=O)NCNC(=[OH+])c1cccc(C)c1: O; 918

CC(=O)NCNC(=O)c1cccc(C=O)c1:

CC(=O)NCNC(=[OH+])c1cccc(C=O)c1: O; 930
CC(=[OH+])NCNC(=O)c1cccc(C=O)c1: O; 930
CC(=O)NCNC(=O)c1cccc(C=[OH+])c1: O; 881

CC(=O)NCNC(=O)c1cccc(CN)c1:

CC(=O)NCNC(=[OH+])c1cccc(CN)c1: O; 959
CC(=[OH+])NCNC(=O)c1cccc(CN)c1: O; 953
CC(=O)NCNC(=O)c1cccc(C[NH3+])c1: N; 949

CC(=O)NCNC(=O)c1cccc(Cl)c1:

CC(=O)NCNC(=[OH+])c1cccc(Cl)c1: O; 938
CC(=[OH+])NCNC(=O)c1cccc(Cl)c1: O; 937

CC(=O)NCNC(=O)c1cccc(F)c1:

CC(=O)NCNC(=[OH+])c1cccc(F)c1: O; 937
CC(=[OH+])NCNC(=O)c1cccc(F)c1: O; 936

CC(=O)NCNC(=O)c1cccc(N(C)C)c1:

CC(=O)NCNC(=[OH+])c1cccc(N(C)C)c1: O; 969
CC(=[OH+])NCNC(=O)c1cccc(N(C)C)c1: O; 963
CC(=O)NCNC(=O)c1cccc([NH+](C)C)c1: N; 943

CC(=O)NCNC(=O)c1cccc(O)c1:

CC(=[OH+])NCNC(=O)c1cccc(O)c1: O; 948
CC(=O)NCNC(=[OH+])c1cccc(O)c1: O; 913